# Reaction thermochemistry, computed (isolated molecules, 298.15 K, machine-learned potential, ±3 kJ/mol)

reaction,type,ΔH (kJ/mol),ΔG (kJ/mol)
NC(=O)CSCS + chlorine (ClCl) → NC(=O)CSC(S)Cl + hydrogen chloride (Cl),chlorination of a saturated carbon,-106.0,-105.8
NC(=O)CSCS + methane (C) → acetamide (CC(N)=O) + CSCS,exchange of groups with methane,15.2,-2.4
NC(=O)CSCS + chlorine (ClCl) → NC(=O)C(Cl)SCS + hydrogen chloride (Cl),chlorination of a saturated carbon,-108.2,-106.0
NC(=O)CSCS + methane (C) → CCSCS + formamide (NC=O),exchange of groups with methane,36.9,24.0
NC(=O)CSCS + hydrogen peroxide (OO) → NC(=O)CS(=O)CS + water (O),oxidation of the sulfur atom with hydrogen peroxide,-230.0,-221.3
NC(=O)CSCS + water (O) → ammonia (N) + O=C(O)CSCS,hydrolysis of the C(=O)-N bond,9.9,9.8
CC(O)CCC1CC1 → C=CCCC1CC1 + water (O),loss of water,51.9,3.4
CC(O)CCC1CC1 + methane (C) → methylcyclopropane (CC1CC1) + CCC(C)O,exchange of groups with methane,12.7,3.0
CC(O)CCC1CC1 + chlorine (ClCl) → CC(O)C(Cl)CC1CC1 + hydrogen chloride (Cl),chlorination of a saturated carbon,-135.4,-132.9
CC(O)CCC1CC1 + chlorine (ClCl) → CC(O)CCC1CC1Cl + hydrogen chloride (Cl),chlorination of a saturated carbon,-120.1,-119.8
CC(O)CCC1CC1 + hydrogen ([H][H]) → CC(C)CCC(C)O,opening of the three-membered ring with hydrogen,-155.4,-123.5
CC(O)CCC1CC1 → CC(=O)CCC1CC1 + hydrogen ([H][H]),loss of hydrogen from the alcohol,54.7,15.2
CC(O)CCC1CC1 + methane (C) → ethane (CC) + OCCCC1CC1,exchange of groups with methane,28.8,24.6
CC(O)CCC1CC1 + hydrogen ([H][H]) → CCCCCC(C)O,opening of the three-membered ring with hydrogen,-150.1,-120.4
COP(=O)(O)OCC(N)=O + chlorine (ClCl) → COP(=O)(O)OC(Cl)C(N)=O + hydrogen chloride (Cl),chlorination of a saturated carbon,-111.1,-107.7
COP(=O)(O)OCC(N)=O + methane (C) → CCOP(=O)(O)OC + formamide (NC=O),exchange of groups with methane,39.1,23.7
COP(=O)(O)OCC(N)=O + water (O) → methanol (CO) + NC(=O)COP(=O)(O)O,hydrolysis of the phosphate,12.0,8.3
COP(=O)(O)OCC(N)=O + water (O) → COP(=O)(O)OCC(=O)O + ammonia (N),hydrolysis of the C(=O)-N bond,10.4,11.4
COP(=O)(O)OCC(N)=O + chlorine (ClCl) → NC(=O)COP(=O)(O)OCCl + hydrogen chloride (Cl),chlorination of a saturated carbon,-115.5,-110.5
COP(=O)(O)OCC(N)=O + water (O) → methyl phosphate (COP(=O)(O)O) + NC(=O)CO,hydrolysis of the phosphate,14.1,1.6
COP(=O)(O)OCC(N)=O + methane (C) → acetamide (CC(N)=O) + COP(=O)(O)OC,exchange of groups with methane,28.6,8.4
C#CC(N)C(=O)OCC(F)(F)F + methane (C) → acetylene (C#C) + CC(N)C(=O)OCC(F)(F)F,exchange of groups with methane,6.0,5.8
C#CC(N)C(=O)OCC(F)(F)F + chlorine (ClCl) → C#CC(N)C(=O)OC(Cl)C(F)(F)F + hydrogen chloride (Cl),chlorination of a saturated carbon,-105.6,-102.7
C#CC(N)C(=O)OCC(F)(F)F + methane (C) → aminomethylacetylene (C#CCN) + CC(=O)OCC(F)(F)F,exchange of groups with methane,1.2,-11.3
C#CC(N)C(=O)OCC(F)(F)F + chlorine (ClCl) → C#CC(N)(Cl)C(=O)OCC(F)(F)F + hydrogen chloride (Cl),chlorination of a saturated carbon,-118.5,-113.5
C#CC(N)C(=O)OCC(F)(F)F + hydrogen ([H][H]) → C=CC(N)C(=O)OCC(F)(F)F,hydrogenation of the C#C bond to C=C,-184.8,-147.2
C#CC(N)C(=O)OCC(F)(F)F + water (O) → C#CC(N)C(=O)O + OCC(F)(F)F,hydrolysis of the C(=O)-O bond,7.0,0.0
CCC1CCCC(C(C)=O)O1 + methane (C) → acetaldehyde (CC=O) + CCC1CCCC(C)O1,exchange of groups with methane,31.0,22.7
CCC1CCCC(C(C)=O)O1 + hydrogen ([H][H]) → CCC1CCCC(C(C)O)O1,hydrogenation of the C=O bond,-68.1,-29.4
CCC1CCCC(C(C)=O)O1 + methylamine (CN) → CCC1CCCC(C(C)=NC)O1 + water (O),imine formation with methylamine,-1.5,2.4
CCC1CCCC(C(C)=O)O1 + chlorine (ClCl) → CCC1CCCC(Cl)(C(C)=O)O1 + hydrogen chloride (Cl),chlorination of a saturated carbon,-140.2,-137.0
CCC1CCCC(C(C)=O)O1 + hydroxylamine (NO) → CCC1CCCC(C(C)=NO)O1 + water (O),oxime formation,-43.1,-37.6
CCC1CCCC(C(C)=O)O1 + methane (C) → ethane (CC) + CC(=O)C1CCCC(C)O1,exchange of groups with methane,11.5,8.0
CCC1CCCC(C(C)=O)O1 + chlorine (ClCl) → CCC1CCCC(C(=O)CCl)O1 + hydrogen chloride (Cl),chlorination of a saturated carbon,-100.7,-97.2
CCC1CCCC(C(C)=O)O1 + hydrogen cyanide (C#N) → CCC1CCCC(C(C)(O)C#N)O1,addition of hydrogen cyanide to the carbonyl group,-58.0,-8.4
CCCC(=O)c1cccc(C(=O)OC)c1 + chlorine (ClCl) → CCCC(=O)c1cccc(C(=O)OC)c1Cl + hydrogen chloride (Cl),chlorination of the aromatic ring,-80.8,-77.3
CCCC(=O)c1cccc(C(=O)OC)c1 + methanol (CO) → CCCC(O)(OC)c1cccc(C(=O)OC)c1,addition of methanol to the carbonyl group,-21.4,34.9
CCCC(=O)c1cccc(C(=O)OC)c1 + methane (C) → CCCC=O + COC(=O)c1cccc(C)c1,exchange of groups with methane,42.5,29.1
CCCC(=O)c1cccc(C(=O)OC)c1 + methylamine (CN) → CCCC(=NC)c1cccc(C(=O)OC)c1 + water (O),imine formation with methylamine,0.8,8.1
CCCC(=O)c1cccc(C(=O)OC)c1 + chlorine (ClCl) → COC(=O)c1cccc(C(=O)CC(C)Cl)c1 + hydrogen chloride (Cl),chlorination of a saturated carbon,-130.1,-125.2
CCCC(=O)c1cccc(C(=O)OC)c1 + hydrogen ([H][H]) → CCCC(O)c1cccc(C(=O)OC)c1,hydrogenation of the C=O bond,-50.3,-12.6
CCCC(=O)c1cccc(C(=O)OC)c1 + nitric acid (O[N+](=O)[O-]) → CCCC(=O)c1cc(C(=O)OC)ccc1[N+](=O)[O-] + water (O),nitration of the aromatic ring with nitric acid,-98.6,-91.9
CCCC(=O)c1cccc(C(=O)OC)c1 + water (O) → CCCC(=O)c1cccc(C(=O)O)c1 + methanol (CO),hydrolysis of the C(=O)-O bond,21.2,15.9
CC(C)(C)c1nc(Cl)cs1 + chlorine (ClCl) → CC(C)(C)c1nc(Cl)c(Cl)s1 + hydrogen chloride (Cl),chlorination of the aromatic ring,-100.4,-98.7
CC(C)(C)c1nc(Cl)cs1 + nitric acid (O[N+](=O)[O-]) → CC(C)(C)c1nc(Cl)c([N+](=O)[O-])s1 + water (O),nitration of the aromatic ring with nitric acid,-89.4,-83.8
CC(C)(C)c1nc(Cl)cs1 + chlorine (ClCl) → CC(C)(CCl)c1nc(Cl)cs1 + hydrogen chloride (Cl),chlorination of a saturated carbon,-121.3,-118.7
CC(C)(C)c1nc(Cl)cs1 + methane (C) → isobutane (CC(C)C) + Cc1nc(Cl)cs1,exchange of groups with methane,20.5,9.1